# Conformers, computed (gas phase, atoms numbered as in the SMILES, hydrogens last, machine-learned potential, ±0.1 kcal/mol)

## CC(=O)[C@@H]1CCO[C@](F)(C(=O)c2ocnc2CCO)C1

conformer	shape	energy above the lowest (kcal/mol)
1	C1-C2-C4-C5 -175°; O7-C8-C10-O11 129°; C8-C10-C12-O13 -9°; N15-C16-C17-C18 32°; C16-C17-C18-O19 -69°; C2 on C4 equatorial; F9 on C8 axial; C10 on C8 equatorial; hydrogen bond O19-H···N15 2.10 Å	0.00
2	C1-C2-C4-C5 43°; O7-C8-C10-O11 -116°; C8-C10-C12-O13 -4°; N15-C16-C17-C18 31°; C16-C17-C18-O19 -69°; C2 on C4 equatorial; F9 on C8 axial; C10 on C8 equatorial; hydrogen bond O19-H···N15 2.09 Å	0.13
3	C1-C2-C4-C5 40°; O7-C8-C10-O11 -119°; C8-C10-C12-O13 1°; N15-C16-C17-C18 -24°; C16-C17-C18-O19 68°; C2 on C4 equatorial; F9 on C8 axial; C10 on C8 equatorial; hydrogen bond O19-H···N15 2.10 Å	0.18
4	C1-C2-C4-C5 178°; O7-C8-C10-O11 -122°; C8-C10-C12-O13 6°; N15-C16-C17-C18 96°; C16-C17-C18-O19 179°; C2 on C4 equatorial; F9 on C8 axial; C10 on C8 equatorial	0.40
5	C1-C2-C4-C5 -56°; O7-C8-C10-O11 -17°; C8-C10-C12-O13 1°; N15-C16-C17-C18 37°; C16-C17-C18-O19 -70°; C2 on C4 equatorial; F9 on C8 axial; C10 on C8 equatorial; hydrogen bond O19-H···N15 2.09 Å	0.78

## N#CC/C=C/C=N/O

conformer	shape	energy above the lowest (kcal/mol)
1	C2-C3-C4-C5 0°; C4-C5-C6-N7 180°; C6-N7-O8-H14 -180°	0.00
2	C2-C3-C4-C5 122°; C4-C5-C6-N7 180°; C6-N7-O8-H14 180°	0.56
3	C2-C3-C4-C5 0°; C4-C5-C6-N7 0°; C6-N7-O8-H14 -180°	2.54
4	C2-C3-C4-C5 124°; C4-C5-C6-N7 -19°; C6-N7-O8-H14 179°	3.58

14
N#CC/C=C/C=N/O conformer 1, 0.00 kcal/mol
N 0.4377 1.6162 3.0430
C -0.4269 1.1624 2.4252
C -1.5026 0.5816 1.6247
C -1.0273 -0.0017 0.3246
C 0.2407 -0.0121 -0.0980
C 0.6175 -0.5957 -1.3690
N 1.8477 -0.5724 -1.7207
O 2.0079 -1.1782 -2.9671
H -2.2477 1.3569 1.4384
H -1.9983 -0.1854 2.2223
H -1.8034 -0.4390 -0.2923
H 1.0352 0.4184 0.4990
H -0.1335 -1.0464 -2.0133
H 2.9530 -1.1047 -3.1168

14
N#CC/C=C/C=N/O conformer 2, 0.56 kcal/mol
N 3.7916 1.3669 -0.6421
C 2.6649 1.3603 -0.8996
C 1.2357 1.3277 -1.2242
C 0.5709 0.0991 -0.6736
C -0.4694 0.1458 0.1642
C -1.1053 -1.0487 0.6812
N -2.0931 -0.9210 1.4847
O -2.5676 -2.1717 1.8761
H 1.1434 1.3603 -2.3110
H 0.7664 2.2262 -0.8262
H 0.9765 -0.8562 -0.9848
H -0.8784 1.0930 0.4939
H -0.7459 -2.0332 0.3935
H -3.2897 -1.9485 2.4678

14
N#CC/C=C/C=N/O conformer 3, 2.54 kcal/mol
N 0.9934 3.1631 1.4889
C 0.1051 2.4316 1.3838
C -0.9970 1.4843 1.2289
C -0.6388 0.2839 0.3998
C 0.5548 0.0741 -0.1619
C 0.8908 -1.0995 -0.9678
N 0.0262 -2.0155 -1.1858
O 0.5761 -3.0272 -1.9740
H -1.8415 2.0107 0.7804
H -1.3223 1.1700 2.2221
H -1.4285 -0.4443 0.2676
H 1.3468 0.8006 -0.0295
H 1.8896 -1.1897 -1.3841
H -0.1547 -3.6421 -2.0684

14
N#CC/C=C/C=N/O conformer 4, 3.58 kcal/mol
N -0.5953 -3.6598 1.4473
C -0.7457 -2.8661 0.6207
C -0.9358 -1.8439 -0.4127
C -0.4229 -0.5031 0.0255
C 0.4825 0.1867 -0.6732
C 0.9740 1.5125 -0.3018
N 0.3118 2.2443 0.5104
O 0.9848 3.4433 0.7445
H -2.0043 -1.7895 -0.6289
H -0.4333 -2.1698 -1.3225
H -0.8244 -0.0922 0.9429
H 0.9096 -0.2439 -1.5709
H 1.9061 1.8769 -0.7239
H 0.3928 3.9046 1.3426

## N#CC/C=C/C=N\O

conformer	shape	energy above the lowest (kcal/mol)
1	C2-C3-C4-C5 0°; C4-C5-C6-N7 180°; C6-N7-O8-H14 180°	0.00
2	C2-C3-C4-C5 124°; C4-C5-C6-N7 -180°; C6-N7-O8-H14 -180°	0.46
3	C2-C3-C4-C5 0°; C4-C5-C6-N7 0°; C6-N7-O8-H14 180°	1.83
4	C2-C3-C4-C5 -123°; C4-C5-C6-N7 1°; C6-N7-O8-H14 -179°	2.96

14
N#CC/C=C/C=N\O conformer 1, 0.00 kcal/mol
N -2.8686 0.5644 -1.3194
C -1.9187 -0.0442 -1.5694
C -0.7083 -0.8067 -1.8685
C 0.3562 -0.6731 -0.8174
C 0.2563 0.0589 0.2968
C 1.3540 0.1166 1.2477
N 1.3880 0.7754 2.3470
O 0.1990 1.4770 2.5613
H -0.9845 -1.8554 -1.9909
H -0.3238 -0.4741 -2.8342
H 1.2645 -1.2309 -1.0152
H -0.6389 0.6237 0.5165
H 2.2594 -0.4413 1.0448
H 0.3656 1.9096 3.4011

14
N#CC/C=C/C=N\O conformer 2, 0.46 kcal/mol
N -1.0805 -2.8719 2.5548
C -0.4277 -2.4453 1.7018
C 0.3747 -1.8908 0.6077
C -0.3596 -0.7987 -0.1154
C 0.1266 0.4380 -0.2616
C -0.6151 1.4593 -0.9816
N -0.2527 2.6713 -1.1892
O 1.0007 2.9361 -0.6270
H 1.3124 -1.5159 1.0147
H 0.6129 -2.7080 -0.0753
H -1.3279 -1.0559 -0.5295
H 1.0857 0.7107 0.1551
H -1.5815 1.2119 -1.4018
H 1.1320 3.8591 -0.8528

14
N#CC/C=C/C=N\O conformer 3, 1.83 kcal/mol
N -1.7506 2.8171 1.2095
C -0.9662 1.9999 1.4388
C 0.0211 0.9548 1.7001
C 0.2409 0.0197 0.5426
C -0.4045 0.1194 -0.6274
C -0.2671 -0.7262 -1.8077
N 0.4726 -1.7477 -2.0460
O 1.2818 -2.0931 -0.9630
H 0.9631 1.4336 1.9733
H -0.3016 0.3894 2.5762
H 0.9677 -0.7575 0.7115
H -1.1263 0.9197 -0.7467
H -0.8865 -0.4737 -2.6582
H 1.7556 -2.8554 -1.3031

14
N#CC/C=C/C=N\O conformer 4, 2.96 kcal/mol
N 3.2384 -1.3627 1.3096
C 2.2796 -1.4675 0.6728
C 1.0621 -1.5806 -0.1351
C 0.3093 -0.2809 -0.1915
C -0.9713 -0.1978 0.1959
C -1.8519 0.9644 0.1877
N -1.6556 2.1761 -0.1878
O -0.3656 2.3885 -0.6677
H 1.3608 -1.8867 -1.1393
H 0.4404 -2.3726 0.2803
H 0.8403 0.5798 -0.5633
H -1.4448 -1.0985 0.5714
H -2.8582 0.8163 0.5564
H -0.3836 3.3223 -0.8894